## Conformers (calculated, isolated molecules, atoms numbered as in the SMILES, hydrogens last, machine-learned potential, ±0.4 kJ/mol)

### CN(C)[C@H]1CC[C@@H]([Si](C)(C)C)C1=O

conformer: shape | relative energy (kJ/mol)
1: C1-N2-C4-C5 55°; C6-C7-Si8-C9 -171° | 0.0
2: C1-N2-C4-C5 -71°; C6-C7-Si8-C9 60° | 1.2
3: C1-N2-C4-C5 64°; C6-C7-Si8-C9 56° | 5.0
4: C1-N2-C4-C5 168°; C6-C7-Si8-C9 70° | 9.7
5: C1-N2-C4-C5 -55°; C6-C7-Si8-C9 -169° | 13.8

### CN(C)[C@H]1CC[C@H](c2ccccc2)C1=O

1: C1-N2-C4-C5 159°; C6-C7-C8-C9 114° | 0.0
2: C1-N2-C4-C5 158°; C6-C7-C8-C9 -180° | 0.1
3: C1-N2-C4-C5 160°; C6-C7-C8-C9 -57° | 0.3
4: C1-N2-C4-C5 50°; C6-C7-C8-C9 -5° | 1.2
5: C1-N2-C4-C5 -62°; C6-C7-C8-C9 -89° | 4.8

### CN(C)[C@H]1CC[C@@H](c2ccccc2)C1=O

1: C1-N2-C4-C5 58°; C6-C7-C8-C9 -122° | 0.0
2: C1-N2-C4-C5 158°; C6-C7-C8-C9 -179° | 2.3
3: C1-N2-C4-C5 177°; C6-C7-C8-C9 -172° | 5.9
4: C1-N2-C4-C5 -63°; C6-C7-C8-C9 3° | 7.4
5: C1-N2-C4-C5 -73°; C6-C7-C8-C9 -61° | 7.5